Electron affinities of radicals, calculated (gas phase, 298.15 K, from a machine-learned potential, ±3 kJ/mol)

radical,anion,electron affinity (kJ/mol)
CC(C)(C)[C](NC(=O)c1ccccc1)C(N)=O,CC(C)(C)[C-](NC(=O)c1ccccc1)C(N)=O,185.3
CC(C)(C)[C](NC(=O)c1ccccc1)C(=O)O,CC(C)(C)[C-](NC(=O)c1ccccc1)C(=O)O,189.9
CC(C)(C)[C](NC(=O)c1ccccc1)S(C)(=O)=O,CC(C)(C)[C-](NC(=O)c1ccccc1)S(C)(=O)=O,203.6
[CH2]S(=O)(=O)C(NC(=O)c1ccccc1)C(C)(C)C,[CH2-]S(=O)(=O)C(NC(=O)c1ccccc1)C(C)(C)C,254.6
CC(C)(C)C([S])NC(=O)c1ccccc1,CC(C)(C)C([S-])NC(=O)c1ccccc1,260.7
CC(C)(C)C([O])NC(=O)c1ccccc1,CC(C)(C)C([O-])NC(=O)c1ccccc1,266.7
CC(C)(C)C[N]C(=O)c1ccccc1,CC(C)(C)C[N-]C(=O)c1ccccc1,285.8
CC(C)(C)C([N]C(=O)c1ccccc1)C(C)(C)C,CC(C)(C)C([N-]C(=O)c1ccccc1)C(C)(C)C,291.8
CC(C)(C)C(S)[N]C(=O)c1ccccc1,CC(C)(C)C(S)[N-]C(=O)c1ccccc1,314.9
CC(C)(C)C(O)[N]C(=O)c1ccccc1,CC(C)(C)C(O)[N-]C(=O)c1ccccc1,323.3
CC(C)(C)C(NC(=O)c1ccccc1)C([NH])=O,CC(C)(C)C(NC(=O)c1ccccc1)C([NH-])=O,325.7
CC(C)(C)C([N]C(=O)c1ccccc1)C(F)(F)F,CC(C)(C)C([N-]C(=O)c1ccccc1)C(F)(F)F,332.6
CC(C)(C)C([N]C(=O)c1ccccc1)C(N)=O,CC(C)(C)C([N-]C(=O)c1ccccc1)C(N)=O,338.2
CC(C)(C)C([N]C(=O)c1ccccc1)S(C)(=O)=O,CC(C)(C)C([N-]C(=O)c1ccccc1)S(C)(=O)=O,360.6
CC(C)(C)C([N]C(=O)c1ccccc1)C(=O)O,CC(C)(C)C([N-]C(=O)c1ccccc1)C(=O)O,362.6
CC(C)(C)C(NC(=O)c1ccccc1)C([O])=O,CC(C)(C)C(NC(=O)c1ccccc1)C(=O)[O-],396.2